A distorted molecule: calculated positions (Å), relaxed positions (Å), forces (eV/Å, ±0.009) and work on the way back, half of force times distance (eV); atoms in the order of the SMILES, hydrogens last

# CC[C@@H]1C[C@H]1c1cccs1

atom	x (Å)	y (Å)	z (Å)	x0 (Å)	y0 (Å)	z0 (Å)	Fx (eV/Å)	Fy (eV/Å)	Fz (eV/Å)	work (eV)
C1	-0.987	1.633	2.393	-0.957	1.596	2.388	3.280	2.273	1.370	0.004
C2	-0.505	2.233	1.048	-0.512	2.221	1.073	0.175	0.732	1.003	0.008
C3	0.218	1.261	0.187	0.266	1.252	0.225	3.015	0.231	2.116	0.112
C4	0.245	1.422	-1.296	0.272	1.369	-1.269	5.165	-5.290	1.015	0.224
C5	-0.419	0.238	-0.611	-0.481	0.243	-0.610	-4.888	-0.118	-0.187	0.151
C6	0.008	-1.166	-0.702	0.021	-1.142	-0.725	0.121	1.079	0.848	0.004
C7	0.759	-1.689	-1.704	0.748	-1.718	-1.729	-1.284	-0.058	1.956	-0.017
C8	0.983	-3.032	-1.332	1.060	-3.085	-1.482	7.837	1.427	-14.060	1.318
C9	0.499	-3.524	-0.361	0.560	-3.526	-0.291	-4.226	-6.086	12.102	0.301
S10	-0.295	-2.342	0.649	-0.279	-2.282	0.535	-0.080	1.260	-1.718	0.135
H11	-1.498	2.402	3.015	-1.511	2.305	3.002	0.155	-0.679	-0.519	0.035
H12	-1.540	0.791	2.262	-1.597	0.733	2.206	-2.023	-2.200	-0.470	0.135
H13	-0.089	1.259	3.032	-0.097	1.253	2.963	-1.237	0.814	-1.127	0.041
H14	-1.346	2.579	0.461	-1.383	2.564	0.509	-0.403	0.413	0.113	0.007
H15	0.177	3.114	1.278	0.099	3.106	1.268	-0.882	-0.955	-0.452	0.040
H16	1.169	0.941	0.716	1.182	0.879	0.668	-0.919	0.247	-1.030	0.011
H17	-0.302	2.120	-1.703	-0.314	2.161	-1.713	-2.725	3.385	-2.202	0.097
H18	1.230	1.073	-1.831	1.181	1.121	-1.795	-1.994	1.205	1.003	0.096
H19	-1.618	0.333	-0.566	-1.560	0.347	-0.591	2.612	-0.216	-0.197	0.077
H20	1.036	-1.173	-2.590	1.041	-1.180	-2.617	0.259	0.125	-0.418	0.006
H21	1.656	-3.666	-2.104	1.623	-3.709	-2.157	-1.544	1.196	1.917	-0.051
H22	0.700	-4.515	0.144	0.641	-4.508	0.142	-0.414	1.214	-1.059	0.018

Sum of the work: 2.751 eV. Energy above the relaxed shape: 2.654 eV